**Length of the C-C bond by substituent, calculated (gas phase)**

substituent: molecule | length of the C-C bond (Å)
- methyl: Cc1cccc(C(=O)OCCc2ccccc2)c1 | 1.486
- H: O=C(OCCc1ccccc1)c1ccccc1 | 1.486
- amino: Nc1cccc(C(=O)OCCc2ccccc2)c1 | 1.487
- mercapto: O=C(OCCc1ccccc1)c1cccc(S)c1 | 1.487
- chloro: O=C(OCCc1ccccc1)c1cccc(Cl)c1 | 1.488